Calculated weakest bonds of unstable molecules (gas phase, 298.15 K, from a machine-learned potential, ±0.4 kcal/mol)

| molecule | weakest bond | bond dissociation enthalpy (kcal/mol) |
| --- | --- | --- |
| O=C(CC(=O)OO)NCc1ccccc1 | O-O | 47.1 |
| CN(CN)[N+](=O)[O-] | N-N | 47.5 |
| CC(CO)OO | O-O | 44.6 |